Calculated acidities (isolated molecules, 298.15 K, from a machine-learned potential, ±0.4 kcal/mol)

**C=NCO**

| ion formed | atom | deprotonation enthalpy (kcal/mol) |
| --- | --- | --- |
| C=NC[O-] | O | 365.1 |

**C=NCOC(C)=O**

| ion formed | atom | deprotonation enthalpy (kcal/mol) |
| --- | --- | --- |
| C=NCOC([CH2-])=O | C | 364.7 |